**Conformers of c1ccc(Oc2ccc(-c3ccco3)cc2)cc1 (calculated, isolated molecules, atoms numbered as in the SMILES, hydrogens last, machine-learned potential, ±0.4 kJ/mol)**

conformer: shape | energy above the lowest (kJ/mol)
- 1: C3-C4-O5-C6 42°; C4-O5-C6-C7 39°; C8-C9-C10-C11 -175° | 0.0
- 2: C3-C4-O5-C6 50°; C4-O5-C6-C7 33°; C8-C9-C10-C11 1° | 0.1
- 3: C3-C4-O5-C6 -152°; C4-O5-C6-C7 48°; C8-C9-C10-C11 4° | 0.1
- 4: C3-C4-O5-C6 -57°; C4-O5-C6-C7 157°; C8-C9-C10-C11 -178° | 0.2
- 5: C3-C4-O5-C6 109°; C4-O5-C6-C7 -13°; C8-C9-C10-C11 174° | 0.5